## Calculated conformers of FC(F)(F)Oc1cccc2c[nH]cc12 (isolated molecules, atoms numbered as in the SMILES, hydrogens last, ±0.4 kJ/mol)

conformer: shape | ΔE (kJ/mol)
1: F1-C2-O5-C6 60°; C2-O5-C6-C7 90° | 0.0
2: F1-C2-O5-C6 61°; C2-O5-C6-C7 0° | 0.2
3: F1-C2-O5-C6 61°; C2-O5-C6-C7 -180° | 11.8